## Computed bond strengths (isolated molecules, 298.15 K, some bonds left out, ±0.5 kcal/mol)

### O=C(C=C(O)CO)C[SiH3]

| bond | radicals formed | bond dissociation enthalpy (kcal/mol) |
| --- | --- | --- |
| C-O | O=C(C=[C]CO)C[SiH3] + [OH] (hydroxyl radical) | 118.0 |
| C-H | O=C([C]=C(O)CO)C[SiH3] + [H] (hydrogen atom) | 116.5 |
| C-C | O=[C]C[SiH3] + [CH]=C(O)CO | 108.8 |
| O-H | [O]CC(O)=CC(=O)C[SiH3] + [H] (hydrogen atom) | 105.5 |
| C-H | O=C([CH][SiH3])C=C(O)CO + [H] (hydrogen atom) | 94.4 |
| O-H | [O]C(=CC(=O)C[SiH3])CO + [H] (hydrogen atom) | 92.8 |
| Si-H | O=C(C=C(O)CO)C[SiH2] + [H] (hydrogen atom) | 92.1 |
| C-C | O=[C]C=C(O)CO + [CH2][SiH3] | 87.8 |
| C-H | O=C(C=C(O)[CH]O)C[SiH3] + [H] (hydrogen atom) | 83.7 |
| C-Si | [CH2]C(=O)C=C(O)CO + [SiH3] | 82.1 |
| C-O | [CH2]C(O)=CC(=O)C[SiH3] + [OH] (hydroxyl radical) | 81.7 |

### CSc1cccc2cc(Cl)[nH]c12

| bond | radicals formed | bond dissociation enthalpy (kcal/mol) |
| --- | --- | --- |
| C-H | CSc1cccc2[c]c(Cl)[nH]c12 + [H] (hydrogen atom) | 121.0 |
| C-H | CSc1[c]ccc2cc(Cl)[nH]c12 + [H] (hydrogen atom) | 113.8 |
| C-H | CSc1cc[c]c2cc(Cl)[nH]c12 + [H] (hydrogen atom) | 113.4 |
| C-H | CSc1c[c]cc2cc(Cl)[nH]c12 + [H] (hydrogen atom) | 113.0 |
| C-Cl | CSc1cccc2c[c][nH]c12 + [Cl] (chlorine atom) | 101.5 |
| C-H | [CH2]Sc1cccc2cc(Cl)[nH]c12 + [H] (hydrogen atom) | 93.9 |
| N-H | CSc1cccc2c1[N]C(Cl)=C2 + [H] (hydrogen atom) | 89.4 |
| C-S | C[S] + Clc1cc2ccc[c]c2[nH]1 | 88.9 |
| C-S | [CH3] (methyl radical) + [S]c1cccc2cc(Cl)[nH]c12 | 63.6 |

### C=Cc1cccc(O)n1

| bond | radicals formed | bond dissociation enthalpy (kcal/mol) |
| --- | --- | --- |
| C-H | C=Cc1cc[c]c(O)n1 + [H] (hydrogen atom) | 115.2 |
| C-O | C=Cc1ccc[c]n1 + [OH] (hydroxyl radical) | 114.7 |
| C-H | C=Cc1[c]ccc(O)n1 + [H] (hydrogen atom) | 114.6 |
| C-C | [CH]=C (vinyl radical) + Oc1ccc[c]n1 | 113.9 |
| C-H | C=Cc1c[c]cc(O)n1 + [H] (hydrogen atom) | 112.6 |
| C-H | [CH]=Cc1cccc(O)n1 + [H] (hydrogen atom) | 112.5 |
| C-H | C=[C]c1cccc(O)n1 + [H] (hydrogen atom) | 105.8 |
| O-H | C=Cc1cccc([O])n1 + [H] (hydrogen atom) | 97.0 |

### CC(N=O)c1ccc(N)cc1

| bond | radicals formed | bond dissociation enthalpy (kcal/mol) |
| --- | --- | --- |
| C-H | CC(N=O)c1c[c]c(N)cc1 + [H] (hydrogen atom) | 113.2 |
| C-H | CC(N=O)c1[c]cc(N)cc1 + [H] (hydrogen atom) | 112.2 |
| C-N | CC(N=O)c1cc[c]cc1 + [NH2] (amino radical) | 104.6 |
| N-H | CC(N=O)c1ccc([NH])cc1 + [H] (hydrogen atom) | 91.2 |
| C-C | C[CH]N=O + Nc1cc[c]cc1 | 72.8 |
| C-H | C[C](N=O)c1ccc(N)cc1 + [H] (hydrogen atom) | 64.9 |
| C-C | [CH3] (methyl radical) + Nc1ccc([CH]N=O)cc1 | 55.3 |
| C-N | C[CH]c1ccc(N)cc1 + [N]=O | 27.9 |

### Oc1cncc(Cc2ccccc2)c1

| bond | radicals formed | bond dissociation enthalpy (kcal/mol) |
| --- | --- | --- |
| C-H | Oc1[c]c(Cc2ccccc2)cnc1 + [H] (hydrogen atom) | 113.3 |
| C-H | Oc1cncc(Cc2cc[c]cc2)c1 + [H] (hydrogen atom) | 113.0 |
| C-H | Oc1cncc(Cc2[c]cccc2)c1 + [H] (hydrogen atom) | 112.7 |
| C-H | Oc1cncc(Cc2c[c]ccc2)c1 + [H] (hydrogen atom) | 112.6 |
| C-O | [OH] (hydroxyl radical) + [c]1cncc(Cc2ccccc2)c1 | 111.1 |
| C-H | Oc1cn[c]c(Cc2ccccc2)c1 + [H] (hydrogen atom) | 108.1 |
| C-H | Oc1[c]ncc(Cc2ccccc2)c1 + [H] (hydrogen atom) | 106.1 |
| C-C | Oc1c[c]cnc1 + [CH2]c1ccccc1 (benzyl radical) | 91.1 |
| C-C | [CH2]c1cncc(O)c1 + [c]1ccccc1 (phenyl radical) | 90.8 |
| O-H | [O]c1cncc(Cc2ccccc2)c1 + [H] (hydrogen atom) | 88.0 |
| C-H | Oc1cncc([CH]c2ccccc2)c1 + [H] (hydrogen atom) | 83.6 |

### O=C1NCC1F

| bond | radicals formed | bond dissociation enthalpy (kcal/mol) |
| --- | --- | --- |
| C-F | O=C1[CH]CN1 + [F] (fluorine atom) | 109.6 |
| N-H | O=C1[N]CC1F + [H] (hydrogen atom) | 108.5 |
| C-H | O=C1NC[C]1F + [H] (hydrogen atom) | 99.0 |
| C-H | O=C1N[CH]C1F + [H] (hydrogen atom) | 98.1 |

### O=NC(CCl)c1ccco1

| bond | radicals formed | bond dissociation enthalpy (kcal/mol) |
| --- | --- | --- |
| C-H | O=NC(CCl)c1[c]cco1 + [H] (hydrogen atom) | 120.5 |
| C-H | O=NC(CCl)c1c[c]co1 + [H] (hydrogen atom) | 120.3 |
| C-H | O=NC(CCl)c1cc[c]o1 + [H] (hydrogen atom) | 120.3 |
| C-H | O=NC([CH]Cl)c1ccco1 + [H] (hydrogen atom) | 97.1 |
| C-C | O=N[CH]CCl + [c]1ccco1 | 80.9 |
| C-H | O=N[C](CCl)c1ccco1 + [H] (hydrogen atom) | 67.2 |
| C-C | O=N[CH]c1ccco1 + [CH2]Cl | 55.2 |
| C-N | [N]=O + ClC[CH]c1ccco1 | 22.1 |

### OC(O)CBr

| bond | radicals formed | bond dissociation enthalpy (kcal/mol) |
| --- | --- | --- |
| O-H | [O]C(O)CBr + [H] (hydrogen atom) | 108.5 |
| C-H | OC(O)[CH]Br + [H] (hydrogen atom) | 101.1 |
| C-O | [OH] (hydroxyl radical) + O[CH]CBr | 95.3 |
| C-C | O[CH]O + [CH2]Br | 90.9 |
| C-Br | [CH2]C(O)O + [Br] (bromine atom) | 71.7 |